Molecules relaxed and distorted, calculated positions (Å). Atoms in the order of the SMILES, hydrogens last

**C=C(CO/C=C/C(C)=O)C1CC1**

97.9 kJ/mol higher:
26
positions
C 2.718 0.300 -1.666
C 1.374 0.059 -1.349
C 0.866 -0.001 0.039
O -0.252 0.900 0.182
C -0.805 0.815 1.353
C -0.446 0.037 2.434
C -1.264 0.033 3.669
C -2.472 1.011 3.788
O -0.903 -0.661 4.622
C 0.353 -0.126 -2.388
C 0.055 -1.545 -2.886
C 0.672 -0.626 -3.795
H 3.398 0.526 -0.854
H 2.943 0.485 -2.686
H 0.527 -1.151 0.206
H 1.627 0.199 0.729
H -1.685 1.523 1.392
H 0.295 -0.714 2.488
H -3.129 0.684 3.011
H -2.878 0.836 4.768
H -2.211 2.020 3.680
H -0.497 0.460 -2.309
H -0.938 -1.844 -3.058
H 0.612 -2.366 -2.506
H 1.718 -0.788 -4.060
H 0.123 -0.305 -4.621

Relaxed:
26
positions
C 2.656 0.372 -1.674
C 1.378 0.097 -1.412
C 0.906 -0.043 0.003
O -0.194 0.853 0.190
C -0.809 0.801 1.378
C -0.496 0.028 2.430
C -1.262 0.060 3.684
C -2.459 0.974 3.803
O -0.931 -0.651 4.617
C 0.346 -0.145 -2.451
C 0.043 -1.565 -2.862
C 0.709 -0.618 -3.823
H 3.370 0.524 -0.876
H 3.018 0.453 -2.688
H 0.556 -1.062 0.191
H 1.698 0.200 0.712
H -1.639 1.494 1.404
H 0.337 -0.658 2.420
H -3.202 0.738 3.042
H -2.896 0.842 4.787
H -2.166 2.015 3.672
H -0.517 0.505 -2.379
H -0.987 -1.834 -3.037
H 0.658 -2.342 -2.433
H 1.752 -0.792 -4.040
H 0.130 -0.246 -4.653

**NC(=O)CN(C=O)CCCO**

Relaxed:
23
positions
N 1.423 0.697 1.480
C 1.213 1.837 0.789
O 1.440 2.951 1.223
C 0.733 1.697 -0.655
N 0.264 0.394 -1.072
C 1.131 -0.498 -1.592
O 0.868 -1.666 -1.842
C -1.154 0.061 -0.950
C -1.618 -0.353 0.443
C -1.206 -1.760 0.843
O 0.205 -1.942 0.874
H 1.083 -0.210 1.185
H 1.733 0.805 2.431
H -0.049 2.437 -0.808
H 1.579 1.991 -1.277
H 2.131 -0.075 -1.760
H -1.707 0.944 -1.270
H -1.349 -0.740 -1.662
H -1.268 0.365 1.185
H -2.710 -0.310 0.454
H -1.656 -2.485 0.160
H -1.571 -1.976 1.847
H 0.483 -2.162 -0.026

30.9 kJ/mol higher:
23
positions
N 1.418 0.705 1.473
C 1.232 1.847 0.769
O 1.456 2.963 1.229
C 0.744 1.696 -0.611
N 0.259 0.362 -1.082
C 1.114 -0.482 -1.595
O 0.876 -1.663 -1.863
C -1.178 0.056 -0.946
C -1.643 -0.378 0.440
C -1.255 -1.764 0.842
O 0.171 -1.958 0.886
H 1.110 -0.191 1.203
H 1.753 0.809 2.435
H -0.058 2.400 -0.851
H 1.594 2.000 -1.290
H 2.130 -0.086 -1.749
H -1.669 0.953 -1.281
H -1.312 -0.700 -1.680
H -1.295 0.359 1.195
H -2.732 -0.326 0.414
H -1.673 -2.495 0.192
H -1.570 -1.948 1.866
H 0.515 -2.155 -0.005

**C=CCCOCc1ccc(OC)cc1**

Relaxed:
30
positions
C -4.118 3.751 0.006
C -3.608 2.560 -0.302
C -2.201 2.344 -0.764
C -1.435 1.379 0.119
O -2.053 0.109 0.024
C -1.429 -0.860 0.845
C -0.030 -1.195 0.400
C 1.044 -1.137 1.275
C 2.341 -1.449 0.863
C 2.564 -1.815 -0.459
O 3.779 -2.136 -0.976
C 4.882 -2.087 -0.092
C 1.492 -1.869 -1.357
C 0.214 -1.566 -0.927
H -3.525 4.653 -0.073
H -5.140 3.857 0.341
H -4.224 1.672 -0.213
H -1.670 3.297 -0.789
H -2.200 1.939 -1.779
H -0.390 1.317 -0.203
H -1.450 1.719 1.162
H -1.410 -0.519 1.887
H -2.070 -1.739 0.786
H 0.877 -0.841 2.302
H 3.152 -1.394 1.572
H 4.747 -2.772 0.746
H 5.745 -2.393 -0.673
H 5.037 -1.075 0.287
H 1.690 -2.153 -2.380
H -0.611 -1.600 -1.627

47.9 kJ/mol higher:
30
positions
C -4.131 3.752 0.021
C -3.631 2.574 -0.342
C -2.198 2.351 -0.737
C -1.481 1.384 0.153
O -2.062 0.153 0.068
C -1.452 -0.852 0.829
C -0.017 -1.215 0.394
C 1.058 -1.162 1.274
C 2.371 -1.419 0.856
C 2.572 -1.801 -0.438
O 3.803 -2.158 -0.961
C 4.867 -2.068 -0.107
C 1.487 -1.858 -1.367
C 0.248 -1.579 -0.918
H -3.538 4.674 -0.061
H -5.149 3.850 0.347
H -4.226 1.645 -0.193
H -1.645 3.310 -0.778
H -2.201 1.964 -1.753
H -0.374 1.342 -0.198
H -1.455 1.703 1.167
H -1.392 -0.478 1.906
H -2.072 -1.724 0.764
H 0.906 -0.858 2.303
H 3.115 -1.405 1.558
H 4.733 -2.758 0.739
H 5.775 -2.389 -0.679
H 5.019 -1.052 0.289
H 1.663 -2.167 -2.372
H -0.604 -1.615 -1.604

**C=C/C=C(/C(=O)C(=C)C)c1ccc(C)cc1**

Relaxed:
32
positions
C -2.210 -3.164 1.046
C -1.299 -2.277 0.624
C -1.218 -0.934 1.166
C -0.356 0.028 0.765
C -0.263 1.295 1.555
O 0.823 1.800 1.786
C -1.498 1.961 2.073
C -2.677 1.814 1.458
C -1.286 2.897 3.224
C 0.570 -0.148 -0.377
C 1.955 -0.024 -0.241
C 2.787 -0.207 -1.339
C 2.271 -0.505 -2.600
C 3.181 -0.666 -3.785
C 0.890 -0.620 -2.733
C 0.050 -0.445 -1.639
H -2.932 -2.905 1.809
H -2.251 -4.164 0.641
H -0.586 -2.558 -0.140
H -1.883 -0.715 1.993
H -3.545 2.369 1.789
H -2.794 1.164 0.604
H -2.227 3.353 3.524
H -0.859 2.369 4.076
H -0.578 3.676 2.950
H 2.375 0.214 0.724
H 3.858 -0.120 -1.210
H 2.710 -1.263 -4.563
H 3.431 0.304 -4.215
H 4.114 -1.149 -3.500
H 0.464 -0.850 -3.701
H -1.021 -0.533 -1.763

842.3 kJ/mol higher:
32
positions
C -2.194 -3.252 1.013
C -1.297 -2.165 0.610
C -1.319 -0.910 1.080
C -0.289 0.130 0.808
C -0.279 1.287 1.475
O 0.738 1.814 1.722
C -1.485 1.914 2.090
C -2.692 1.867 1.508
C -1.248 2.816 3.169
C 0.408 -0.093 -0.294
C 1.932 0.108 -0.181
C 2.834 -0.181 -1.460
C 2.121 -0.467 -2.527
C 3.348 -0.707 -3.852
C 0.895 -0.595 -2.781
C 0.075 -0.580 -1.441
H -2.852 -2.793 1.691
H -2.333 -4.179 0.672
H -0.534 -2.651 -0.083
H -1.771 -0.686 1.972
H -3.542 2.272 1.745
H -2.909 1.028 0.548
H -2.165 3.350 3.455
H -0.790 2.349 3.916
H -0.682 3.680 2.906
H 2.331 0.291 0.710
H 3.828 -0.057 -1.256
H 2.756 -1.282 -4.485
H 3.432 0.326 -4.150
H 4.148 -1.257 -3.382
H 0.570 -0.780 -3.762
H -1.085 -0.548 -1.771